Conformers (calculated, gas phase, atoms numbered as in the SMILES, hydrogens last, from a machine-learned potential, ±0.004 eV):

C[Si](C)(C)[C@]1(CO)CCC[C@@H]1Cl

conformer: shape, ΔE (eV)
- 1: C1-Si2-C5-C6 -87°; Si2-C5-C6-O7 62°; C5-C6-O7-H24 -180°, 0.000
- 2: C1-Si2-C5-C6 41°; Si2-C5-C6-O7 53°; C5-C6-O7-H24 56°, 0.027
- 3: C1-Si2-C5-C6 83°; Si2-C5-C6-O7 -173°; C5-C6-O7-H24 -169°, 0.033
- 4: C1-Si2-C5-C6 168°; Si2-C5-C6-O7 179°; C5-C6-O7-H24 177°, 0.042

O[C@H]1CC[C@H]2CNC[C@]21/N=C/[C@H]1CCOS1

- 1: H17-O1-C2-C3 179°; C8-C9-N10-C11 -79°; N10-C11-C12-C13 128°, 0.000
- 2: H17-O1-C2-C3 -179°; C8-C9-N10-C11 -90°; N10-C11-C12-C13 136°, 0.015
- 3: H17-O1-C2-C3 179°; C8-C9-N10-C11 -81°; N10-C11-C12-C13 7°, 0.027
- 4: H17-O1-C2-C3 -175°; C8-C9-N10-C11 -96°; N10-C11-C12-C13 128°, 0.035
- 5: H17-O1-C2-C3 180°; C8-C9-N10-C11 -89°; N10-C11-C12-C13 9°, 0.057

O[C@H]1CC[C@H]2CNC[C@]21/N=C\[C@H]1CCOS1

- 1: H17-O1-C2-C3 -83°; C8-C9-N10-C11 62°; N10-C11-C12-C13 135°; hydrogen bond O1-H···N7 2.07 Å, 0.000
- 2: H17-O1-C2-C3 -62°; C8-C9-N10-C11 64°; N10-C11-C12-C13 141°; hydrogen bond O1-H···N7 2.21 Å, 0.040
- 3: H17-O1-C2-C3 -89°; C8-C9-N10-C11 -66°; N10-C11-C12-C13 131°; hydrogen bond O1-H···N7 1.99 Å, 0.105

O[C@H]1CC[C@H]2CNC[C@]21/N=C\[C@@H]1CCOS1

- 1: H17-O1-C2-C3 66°; C8-C9-N10-C11 53°; N10-C11-C12-C13 -138°, 0.000
- 2: H17-O1-C2-C3 -90°; C8-C9-N10-C11 -62°; N10-C11-C12-C13 -138°; hydrogen bond O1-H···N7 1.97 Å, 0.018
- 3: H17-O1-C2-C3 131°; C8-C9-N10-C11 67°; N10-C11-C12-C13 -143°, 0.059
- 4: H17-O1-C2-C3 59°; C8-C9-N10-C11 -49°; N10-C11-C12-C13 -136°, 0.073
- 5: H17-O1-C2-C3 -178°; C8-C9-N10-C11 -168°; N10-C11-C12-C13 -132°, 0.079

O[C@H]1CC[C@H]2CNC[C@@]21/N=C/[C@@H]1CCOS1

- 1: H17-O1-C2-C3 -66°; C8-C9-N10-C11 14°; N10-C11-C12-C13 -126°, 0.000
- 2: H17-O1-C2-C3 -66°; C8-C9-N10-C11 15°; N10-C11-C12-C13 -134°, 0.017
- 3: H17-O1-C2-C3 -67°; C8-C9-N10-C11 19°; N10-C11-C12-C13 -1°; hydrogen bond O1-H···N10 2.26 Å, 0.030
- 4: H17-O1-C2-C3 -57°; C8-C9-N10-C11 -47°; N10-C11-C12-C13 -133°, 0.084

CC[C@H](O)[C@@H](O)C=O

- 1: C1-C2-C3-O4 -175°; C2-C3-O4-H15 -68°; C2-C3-C5-O6 60°; C3-C5-O6-H17 130°; C3-C5-C7-O8 -127°; hydrogen bond O6-H···O8 2.03 Å, 0.000
- 2: C1-C2-C3-O4 -59°; C2-C3-O4-H15 -170°; C2-C3-C5-O6 169°; C3-C5-O6-H17 117°; C3-C5-C7-O8 -116°; hydrogen bond O4-H···O6 2.16 Å; hydrogen bond O6-H···O8 2.03 Å, 0.031
- 3: C1-C2-C3-O4 66°; C2-C3-O4-H15 -173°; C2-C3-C5-O6 175°; C3-C5-O6-H17 116°; C3-C5-C7-O8 -115°; hydrogen bond O4-H···O6 2.22 Å; hydrogen bond O6-H···O8 2.04 Å, 0.060
- 4: C1-C2-C3-O4 -66°; C2-C3-O4-H15 63°; C2-C3-C5-O6 -65°; C3-C5-O6-H17 126°; C3-C5-C7-O8 -124°; hydrogen bond O6-H···O8 2.03 Å, 0.070
- 5: C1-C2-C3-O4 58°; C2-C3-O4-H15 63°; C2-C3-C5-O6 -56°; C3-C5-O6-H17 135°; C3-C5-C7-O8 -133°; hydrogen bond O6-H···O8 2.03 Å, 0.129